Enthalpies of isomers (calculated, isolated molecules, 298.15 K):

C6H8OS (±0.18 kcal/mol):

isomer,enthalpy above the lowest of these (kcal/mol)
C#C/C=C/OCSC,0.2
C#C/C=C\OCSC,0.0

C16H16ClN3O3 (±1 kcal/mol):

isomer,enthalpy above the lowest of these (kcal/mol)
C#C[C@@]12CCCN[C@]1(/C=N/c1cccc([N+](=O)[O-])c1)O[C@@H](Cl)C2,121.2
CCC(=O)N[C@@H](CN)Oc1cc2c(cnc3ccc(Cl)cc32)o1,0.0

C4H4ClNO2 (±0.18 kcal/mol):

isomer,enthalpy above the lowest of these (kcal/mol)
O=CCC(=O)/N=C\Cl,0.2
O=CCC(=O)/N=C/Cl,0.0

C9H10O2 (±0.2 kcal/mol):

isomer,enthalpy above the lowest of these (kcal/mol)
OC/C=C\c1cccc(O)c1,1.9
OC/C=C/c1cccc(O)c1,0.0